Interaction energies, computed (isolated molecules, molecules kept rigid in the shapes that they have in contact, zero with the same shapes far apart, ±0.1 kcal/mol)

**COC/C=C/S and ethane, CC, C···C**

| distance (Å) | energy (kcal/mol) |
| --- | --- |
| 3.21 | -1.3 |
| 3.41 | -2.4 |
| 3.61 | -2.7 |
| 3.81 | -2.5 |
| 4.01 | -2.2 |
| 4.31 | -1.7 |
| 4.61 | -1.3 |
| 5.11 | -0.7 |
| 5.61 | -0.4 |
| 6.61 | -0.2 |
| 7.61 | -0.1 |
| 9.61 | 0.0 |

**benzonitrile, N#Cc1ccccc1 and fluorine, FF, C···F**

| distance (Å) | energy (kcal/mol) |
| --- | --- |
| 2.64 | -0.5 |
| 2.84 | -1.2 |
| 3.04 | -1.4 |
| 3.24 | -1.3 |
| 3.44 | -1.1 |
| 3.74 | -0.8 |
| 4.04 | -0.6 |
| 4.54 | -0.4 |
| 5.04 | -0.2 |
| 6.04 | -0.1 |
| 7.04 | 0.0 |
| 9.04 | 0.0 |

**OCN=C=S and toluene, Cc1ccccc1, S···C**

| distance (Å) | energy (kcal/mol) |
| --- | --- |
| 3.44 | -6.1 |
| 3.64 | -7.7 |
| 3.84 | -8.2 |
| 4.04 | -7.9 |
| 4.24 | -7.3 |
| 4.54 | -6.2 |
| 4.84 | -5.1 |
| 5.34 | -3.5 |
| 5.84 | -2.3 |
| 6.84 | -1.0 |
| 7.84 | -0.5 |
| 9.84 | -0.1 |

**O=CCCO and c1cnc[nH]1, O···H**

| distance (Å) | energy (kcal/mol) |
| --- | --- |
| 1.54 | -3.1 |
| 1.74 | -7.2 |
| 1.94 | -8.1 |
| 2.14 | -7.7 |
| 2.34 | -6.7 |
| 2.64 | -5.1 |
| 2.94 | -3.9 |
| 3.44 | -2.4 |
| 3.94 | -1.5 |
| 4.94 | -0.7 |
| 5.94 | -0.4 |
| 7.94 | -0.1 |

**hydrosulfide, [SH-] and ethane, CC, S···C**

| distance (Å) | energy (kcal/mol) |
| --- | --- |
| 3.16 | -2.5 |
| 3.36 | -3.7 |
| 3.56 | -4.0 |
| 3.76 | -3.8 |
| 3.96 | -3.4 |
| 4.26 | -2.8 |
| 4.56 | -2.2 |
| 5.06 | -1.5 |
| 5.56 | -1.0 |
| 6.56 | -0.4 |
| 7.56 | -0.3 |
| 9.56 | -0.1 |

**CO[SiH2]CCl and fluoroform, FC(F)F, Si···C**

| distance (Å) | energy (kcal/mol) |
| --- | --- |
| 3.62 | -1.6 |
| 3.82 | -3.4 |
| 4.02 | -3.8 |
| 4.22 | -3.6 |
| 4.42 | -3.1 |
| 4.72 | -2.4 |
| 5.02 | -1.8 |
| 5.52 | -1.1 |
| 6.02 | -0.7 |
| 7.02 | -0.3 |
| 8.02 | -0.1 |
| 10.02 | 0.0 |